Computed electron affinities of radicals (isolated molecules, 298.15 K, ±0.5 kcal/mol)

| radical | anion | electron affinity (kcal/mol) |
| --- | --- | --- |
| COc1ccc([CH]C(N)=O)cc1 | COc1ccc([CH-]C(N)=O)cc1 | 38.8 |
| [NH]c1cccc(NC(=O)CCN)c1 | [NH-]c1cccc(NC(=O)CCN)c1 | 40.4 |
| C[C](Cl)C=O | C[C-](Cl)C=O | 43.6 |
| NC[CH]C(=O)Nc1cccc(N)c1 | NC[CH-]C(=O)Nc1cccc(N)c1 | 44.3 |
| C=CCC[C](CC(=O)O)C(=O)O | C=CCC[C-](CC(=O)O)C(=O)O | 45.2 |
| C=CCCC([CH]C(=O)O)C(=O)O | C=CCCC([CH-]C(=O)O)C(=O)O | 48.9 |
| O=C[CH]C(CCF)C1CO1 | O=C[CH-]C(CCF)C1CO1 | 52.5 |
| O=C(O)[C]1CCCC1[N+](=O)[O-] | O=C(O)[C-]1CCCC1[N+](=O)[O-] | 54.0 |
| NCCC(C[O])OC(F)(F)F | NCCC(C[O-])OC(F)(F)F | 59.4 |
| CP(C)C([O])Cc1ccnnn1 | CP(C)C([O-])Cc1ccnnn1 | 61.4 |
| NCCC(=O)[N]c1cccc(N)c1 | NCCC(=O)[N-]c1cccc(N)c1 | 63.5 |
| [CH2]S(=O)(=O)CC(=O)c1cccc(C(F)(F)F)c1 | [CH2-]S(=O)(=O)CC(=O)c1cccc(C(F)(F)F)c1 | 63.9 |
| COC(=O)c1cccc([S])n1 | COC(=O)c1cccc([S-])n1 | 65.1 |
| COc1ccc(CC([NH])=O)cc1 | COc1ccc(CC([NH-])=O)cc1 | 68.2 |
| CS(=O)(=O)[CH]C(=O)c1cccc(C(F)(F)F)c1 | CS(=O)(=O)[CH-]C(=O)c1cccc(C(F)(F)F)c1 | 79.3 |
| [O]C(=O)C1CCCC1[N+](=O)[O-] | O=C([O-])C1CCCC1[N+](=O)[O-] | 92.4 |
| C=CCCC(CC(=O)O)C([O])=O | C=CCCC(CC(=O)O)C(=O)[O-] | 102.1 |
| C=CCCC(CC([O])=O)C(=O)O | C=CCCC(CC(=O)[O-])C(=O)O | 103.0 |